Isomers (computed, gas phase, 298.15 K)

**C20H38N2O2 (±0.3 kcal/mol)**

isomer: enthalpy above the lowest of these (kcal/mol)
- CC(=O)CN[C@@]1(C(C)(C)CCC[C@@H]2CCCCCO2)CCCNC1: 0.0
- CC(=O)CN[C@@]1(C(C)(C)CCC[C@H]2CCCCCO2)CCCNC1: 0.7

**C8H11F3OS (±0.2 kcal/mol)**

- FC(F)(F)O[C@@H]1CCS[C@H]2CC[C@H]21: 0.0
- FC(F)(F)O[C@@H]1CCS[C@@H]2CC[C@H]12: 0.4
- FC(F)(F)O[C@@H]1CCS[C@@H]2CC[C@@H]12: 3.4
- FC(F)(F)O[C@@H]1CCS[C@H]2CC[C@@H]21: 3.7

**C6H8OSi (±0.18 kcal/mol)**

- C#CCC(=O)/C=C\[SiH3]: 0.0
- C#CCC(=O)/C=C/[SiH3]: 0.9

**C8H14O2S (±0.5 kcal/mol)**

- CC(=O)CC(=S)OCC(C)C: 0.0
- CCCC(=S)OCCC(C)=O: 0.4
- C=C(C)COC(=S)CCCO: 17.3
- C=CCCOC(=S)CCCO: 19.6
- OCCCOC(=S)CC1CC1: 26.7
- CC(C)CC(=S)OC[C@@H]1CO1: 29.7
- C=CCCOC(=S)CCOC: 30.7
- CS(=O)(=O)C/C=C/CC1CC1: 31.2
- COCOC(=S)CC1CCC1: 31.4
- C=CS(=O)(=O)CCC1CCC1: 34.6
- COCCC(=S)OCC1CC1: 37.1
- C#CCCCCCS(C)(=O)=O: 37.8

**C7H13FN2O2 (±0.2 kcal/mol)**

- CC(=O)NC[C@@]1(C)N[C@@H](F)CO1: 0.0
- CC(=O)NC[C@@]1(C)N[C@H](F)CO1: 3.2

**C8H4F3NS (±0.6 kcal/mol)**

- FC(F)(F)c1cccc2scnc12: 0.0
- FC(F)(F)c1nc2ccccc2s1: 2.0

**C9H16O (±0.2 kcal/mol)**

- C=C(C)[C@@H](O)/C=C/C(C)C: 0.0
- C=C(C)[C@@H](O)/C=C\C(C)C: 1.5

**C5H12N2O2 (±0.19 kcal/mol)**

- ON[C@@H]1CCN[C@H](O)C1: 0.0
- ON[C@@H]1CCN[C@@H](O)C1: 0.7